## Geometry and vibrations (computed, isolated molecules, Å, at the energy minimum)

### CSCOC(=O)[C@@H](O)C=O, C5H8O4S

Harmonic vibrations (cm^-1): 25, 45, 72, 83, 130, 163, 190, 221, 287, 323, 364, 423, 439, 492, 654, 715, 732, 767, 778, 832, 882, 935, 981, 1006, 1028, 1043, 1186, 1234, 1284, 1306, 1339, 1355, 1375, 1384, 1427, 1462, 1479, 1493, 1770, 1791, 3023, 3034, 3050, 3096, 3142, 3154, 3170, 3712
Zero-point energy: 84.2 kcal/mol
Entropy at 298.15 K (vibrations below 60 cm^-1 counted as 60): 447.6 J/(mol K)
Rotational constants (GHz): 1.793, 0.661, 0.605

18
CSCOC(=O)[C@@H](O)C=O C5H8O4S
C -2.506 -1.365 0.734
S -1.218 -0.978 1.935
C 0.186 -1.616 1.035
O 0.531 -0.803 -0.099
C 1.305 0.246 0.180
O 1.770 0.506 1.259
C 1.519 1.162 -1.019
O 1.177 0.620 -2.246
C 0.720 2.426 -0.738
O -0.086 2.826 -1.540
H -2.578 -2.439 0.581
H -3.443 -1.000 1.146
H -2.313 -0.863 -0.210
H 1.023 -1.668 1.724
H -0.040 -2.593 0.618
H 2.579 1.438 -0.984
H 0.462 1.170 -2.594
H 0.911 2.930 0.218

### Cc1noc(/C=C(/n2cnnn2)[Si](C)(C)C)n1, C9H14N6OSi

Harmonic vibrations (cm^-1): 17, 49, 54, 58, 71, 95, 112, 137, 143, 160, 170, 178, 184, 199, 216, 240, 250, 275, 308, 349, 375, 415, 515, 598, 650, 658, 671, 680, 691, 703, 715, 726, 757, 767, 786, 791, 864, 865, 874, 878, 899, 935, 943, 978, 1000, 1038, 1052, 1075, 1086, 1111, 1192, 1209, 1248, 1284, 1287, 1299, 1303, 1354, 1388, 1431, 1436, 1453, 1462, 1463, 1466, 1472, 1483, 1488, 1488, 1501, 1565, 1620, 1664, 3030, 3032, 3033, 3061, 3103, 3105, 3115, 3134, 3138, 3142, 3159, 3165, 3166, 3291
Zero-point energy: 148.1 kcal/mol
Entropy at 298.15 K (vibrations below 60 cm^-1 counted as 60): 586.0 J/(mol K)
Rotational constants (GHz): 0.734, 0.272, 0.220

31
Cc1noc(/C=C(/n2cnnn2)[Si](C)(C)C)n1 C9H14N6OSi
C -2.752 -2.514 2.640
C -1.354 -2.365 2.169
N -0.444 -3.277 2.375
O 0.704 -2.738 1.784
C 0.344 -1.551 1.280
C 1.398 -0.778 0.652
C 1.212 0.270 -0.169
N 2.425 0.882 -0.614
C 3.560 0.350 -1.101
N 4.417 1.312 -1.343
N 3.786 2.460 -0.981
N 2.594 2.219 -0.554
Si -0.406 1.014 -0.901
C -1.236 2.038 0.406
C -1.477 -0.365 -1.553
C 0.103 2.055 -2.359
N -0.903 -1.257 1.487
H -2.870 -3.456 3.166
H -3.435 -2.483 1.793
H -3.006 -1.692 3.307
H 2.401 -1.085 0.926
H 3.705 -0.699 -1.280
H -0.567 2.825 0.754
H -1.526 1.420 1.254
H -2.131 2.510 -0.002
H -2.315 0.081 -2.092
H -0.926 -0.986 -2.261
H -1.875 -0.998 -0.765
H 0.730 1.497 -3.057
H 0.641 2.952 -2.062
H -0.797 2.356 -2.899

### NC(=O)[C@@H]1NCCCC[C@@H]1N, C7H15N3O

Harmonic vibrations (cm^-1): 38, 90, 140, 161, 234, 262, 277, 286, 311, 349, 366, 422, 477, 489, 538, 578, 649, 701, 741, 779, 810, 856, 875, 894, 911, 967, 975, 990, 1031, 1070, 1089, 1098, 1110, 1131, 1189, 1221, 1225, 1234, 1277, 1301, 1309, 1350, 1368, 1381, 1391, 1393, 1401, 1409, 1416, 1485, 1494, 1499, 1507, 1519, 1575, 1660, 1753, 3016, 3023, 3032, 3034, 3042, 3048, 3059, 3066, 3079, 3086, 3490, 3492, 3574, 3576, 3733
Zero-point energy: 146.4 kcal/mol
Entropy at 298.15 K (vibrations below 60 cm^-1 counted as 60): 423.8 J/(mol K)
Rotational constants (GHz): 1.743, 0.880, 0.692

26
NC(=O)[C@@H]1NCCCC[C@@H]1N C7H15N3O
N -1.351 -0.844 2.782
C -0.812 0.286 2.286
O -0.574 1.279 2.955
C -0.540 0.249 0.775
N -0.579 -1.114 0.262
C -1.137 -1.269 -1.077
C -0.657 -0.266 -2.133
C 0.809 0.137 -1.980
C 1.008 1.278 -0.981
C 0.792 0.961 0.494
N 1.864 0.081 0.976
H -1.563 -0.897 3.760
H -1.434 -1.632 2.162
H -1.352 0.829 0.327
H 0.377 -1.452 0.279
H -2.226 -1.229 -1.010
H -0.881 -2.279 -1.398
H -1.270 0.639 -2.097
H -0.828 -0.707 -3.117
H 1.186 0.473 -2.947
H 1.416 -0.727 -1.696
H 0.332 2.093 -1.254
H 2.021 1.677 -1.084
H 0.765 1.905 1.042
H 2.762 0.445 0.686
H 1.871 0.082 1.990